Computed interaction energies of pyridine, c1ccncc1 and chloroform, ClC(Cl)Cl, N···H (isolated molecules, molecules kept rigid in the shapes that they have in contact, zero with the same shapes far apart, from a machine-learned potential, ±0.1 kcal/mol)

distance (Å): energy (kcal/mol)
1.74: -2.6
1.94: -5.6
2.14: -6.2
2.34: -5.9
2.54: -5.1
2.84: -4.0
3.14: -3.0
3.64: -1.8
4.14: -1.2
5.14: -0.5
6.14: -0.3
8.14: -0.1